Calculated geometry and vibrations (isolated molecules, Å, at the energy minimum)

CSc1ccc(-c2ccc(F)cc2)s1, C11H9FS2:

23
CSc1ccc(-c2ccc(F)cc2)s1
S 1.185 -0.070 -1.141
H 0.218 3.385 -1.376
H -0.779 2.249 0.781
H 1.287 1.255 -5.533
C -0.791 -0.946 3.547
C -0.147 1.742 0.067
H -0.813 -3.837 1.776
C -0.417 -0.070 2.537
H -0.966 -0.606 4.556
C -0.922 -2.289 3.243
C -0.696 -2.782 1.971
C -0.332 -1.892 0.970
C -0.189 -0.527 1.235
F -1.278 -3.142 4.216
H -0.173 -2.260 -0.035
C 0.190 0.416 0.179
H -0.134 1.576 -4.516
H -0.282 0.978 2.766
C 0.378 2.355 -1.098
C 0.839 1.096 -4.554
H 0.744 0.029 -4.372
S 1.963 1.847 -3.352
C 1.117 1.494 -1.866

Harmonic vibrations (cm^-1): 33, 43, 57, 76, 122, 154, 174, 253, 254, 281, 369, 388, 421, 440, 459, 514, 550, 592, 601, 642, 683, 722, 728, 752, 818, 828, 832, 854, 902, 957, 969, 976, 977, 993, 1018, 1034, 1090, 1114, 1179, 1227, 1266, 1270, 1306, 1325, 1352, 1354, 1442, 1472, 1478, 1489, 1542, 1580, 1636, 1658, 3050, 3148, 3151, 3187, 3194, 3210, 3218, 3219, 3226
Zero-point energy: 105.6 kcal/mol
Entropy at 298.15 K (vibrations below 60 cm^-1 counted as 60): 482.2 J/(mol K)
Rotational constants (GHz): 2.040, 0.219, 0.204

CSc1ccc(B(O)O)s1, C5H7BO2S2:

17
CSc1ccc(B(O)O)s1
H 0.824 0.455 4.516
C -1.250 0.386 -0.881
S 0.622 -1.001 0.136
H 0.344 1.573 3.220
H 2.034 -1.545 -2.234
H 0.168 -0.062 -4.555
C 0.706 0.573 3.441
O 1.587 -1.165 -2.990
S -0.507 -0.667 2.926
O -0.249 0.097 -3.706
C -0.559 -0.356 1.207
H -2.337 0.841 0.998
H 1.660 0.399 2.951
H -1.871 0.894 -1.603
C -0.117 -0.306 -1.251
C -1.502 0.361 0.511
B 0.446 -0.478 -2.688

Harmonic vibrations (cm^-1): 28, 48, 71, 107, 154, 161, 250, 286, 315, 400, 450, 484, 489, 564, 578, 592, 676, 680, 722, 758, 837, 925, 975, 981, 994, 1015, 1028, 1061, 1102, 1227, 1301, 1352, 1380, 1427, 1470, 1472, 1490, 1554, 3051, 3150, 3151, 3213, 3227, 3861, 3886
Zero-point energy: 75.7 kcal/mol
Entropy at 298.15 K (vibrations below 60 cm^-1 counted as 60): 439.6 J/(mol K)
Rotational constants (GHz): 2.671, 0.494, 0.443

CSc1ccc(C(C)=O)s1, C7H8OS2:

18
CSc1ccc(C(C)=O)s1
H -3.007 -1.786 -0.970
C 1.135 -0.543 -1.277
H -4.257 -0.716 -0.293
H 4.158 1.582 2.026
H 2.731 0.656 2.530
O -2.628 0.324 1.297
S 3.260 0.449 0.186
S 0.303 0.487 0.928
C -2.277 -0.166 0.238
H 2.538 2.208 1.667
C -0.266 -0.705 -1.271
C -0.863 -0.196 -0.142
C 3.141 1.307 1.761
H -3.258 -0.188 -1.664
H -0.819 -1.177 -2.069
C 1.589 0.092 -0.142
C -3.267 -0.755 -0.734
H 1.788 -0.871 -2.071

Harmonic vibrations (cm^-1): 29, 72, 98, 108, 118, 200, 201, 248, 301, 330, 427, 468, 506, 571, 609, 613, 690, 742, 760, 804, 901, 938, 977, 988, 1032, 1046, 1073, 1108, 1242, 1310, 1346, 1361, 1396, 1458, 1474, 1478, 1487, 1489, 1562, 1720, 3049, 3049, 3122, 3141, 3155, 3166, 3212, 3226
Zero-point energy: 83.5 kcal/mol
Entropy at 298.15 K (vibrations below 60 cm^-1 counted as 60): 437.8 J/(mol K)
Rotational constants (GHz): 2.632, 0.561, 0.465

CSc1ccc(CC#N)s1, C7H7NS2:

17
CSc1ccc(CC#N)s1
H 0.850 1.630 4.100
H 0.039 0.180 3.470
C 1.451 -1.817 -2.389
C -1.563 0.339 0.363
H -2.466 0.338 0.953
C -0.141 -0.215 -1.386
C 0.387 -0.841 -2.645
S 0.807 0.865 -0.446
H -2.129 -1.037 -1.277
S -0.262 2.132 2.083
C -0.458 1.069 0.711
H 1.582 0.727 2.760
H -0.430 -1.350 -3.155
N 2.292 -2.583 -2.185
H 0.777 -0.086 -3.327
C -1.379 -0.396 -0.837
C 0.644 1.043 3.208

Harmonic vibrations (cm^-1): 22, 42, 62, 122, 153, 195, 225, 312, 334, 349, 396, 471, 549, 577, 663, 701, 721, 752, 818, 896, 925, 941, 976, 993, 1010, 1084, 1169, 1218, 1262, 1331, 1354, 1370, 1469, 1472, 1486, 1489, 1580, 2299, 3052, 3063, 3112, 3150, 3154, 3208, 3228
Zero-point energy: 76.8 kcal/mol
Entropy at 298.15 K (vibrations below 60 cm^-1 counted as 60): 435.2 J/(mol K)
Rotational constants (GHz): 2.221, 0.534, 0.483

CSc1ccc(NC(C)=O)s1, C7H9NOS2:

20
CSc1ccc(NC(C)=O)s1
H 0.058 -4.273 1.001
C 0.460 -0.570 -0.268
H -1.670 -4.392 0.607
N 0.268 -1.856 0.231
H 1.095 -2.405 0.385
H -0.989 5.104 -0.314
H 2.407 1.929 -1.319
S -0.839 0.513 -0.597
C 1.682 -0.019 -0.555
C -0.912 -3.793 1.104
H 0.330 4.211 0.473
C 0.273 1.738 -1.106
H -1.169 -3.735 2.160
C -0.600 4.115 -0.080
O -1.984 -1.786 0.358
H -1.334 3.570 0.508
S -0.313 3.286 -1.662
H 2.616 -0.545 -0.422
C 1.570 1.309 -1.035
C -0.949 -2.401 0.530

Harmonic vibrations (cm^-1): 41, 46, 64, 72, 110, 127, 160, 226, 245, 314, 353, 365, 449, 468, 535, 574, 579, 624, 680, 718, 721, 763, 787, 882, 975, 978, 990, 1006, 1018, 1058, 1092, 1229, 1244, 1302, 1343, 1351, 1409, 1472, 1477, 1487, 1489, 1498, 1529, 1599, 1750, 3049, 3058, 3139, 3146, 3149, 3157, 3205, 3226, 3644
Zero-point energy: 94.3 kcal/mol
Entropy at 298.15 K (vibrations below 60 cm^-1 counted as 60): 469.0 J/(mol K)
Rotational constants (GHz): 2.253, 0.427, 0.379

CSc1ccc(S(C)(=O)=O)s1, C6H8O2S3:

19
CSc1ccc(S(C)(=O)=O)s1
C -1.051 0.214 1.193
C -1.186 -0.746 3.740
C -0.798 -0.664 -0.942
S 1.749 -0.077 -1.889
O 2.973 -0.035 -1.149
C 1.563 1.475 -2.711
H -1.539 -0.555 4.751
H 0.597 1.498 -3.207
C -1.651 -0.487 0.174
S 0.563 0.659 0.792
O 1.493 -1.113 -2.842
H 1.655 2.275 -1.981
S -1.738 0.656 2.739
H 2.371 1.527 -3.438
H -1.620 -1.671 3.371
H -1.050 -1.195 -1.847
C 0.432 -0.093 -0.740
H -0.101 -0.809 3.742
H -2.661 -0.859 0.242

Harmonic vibrations (cm^-1): 28, 46, 68, 113, 131, 163, 216, 235, 251, 267, 317, 357, 405, 458, 489, 550, 566, 588, 678, 720, 754, 780, 834, 923, 970, 977, 979, 994, 1010, 1051, 1108, 1186, 1231, 1331, 1354, 1355, 1386, 1448, 1459, 1462, 1473, 1489, 1547, 3052, 3059, 3151, 3155, 3165, 3177, 3220, 3233
Zero-point energy: 84.3 kcal/mol
Entropy at 298.15 K (vibrations below 60 cm^-1 counted as 60): 464.3 J/(mol K)
Rotational constants (GHz): 2.036, 0.379, 0.362